## Interaction energies (calculated, isolated molecules, molecules kept rigid in the shapes that they have in contact, zero with the same shapes far apart, ±0.1 kcal/mol)

### CCO and COC=O, H···O

distance (Å): interaction energy (kcal/mol)
1.55: -2.5
1.75: -5.9
1.95: -6.7
2.15: -6.3
2.35: -5.5
2.65: -4.2
2.95: -3.2
3.45: -1.9
3.95: -1.2
4.95: -0.5
5.95: -0.3
7.95: -0.1

### NC[C@@H]1C=N1 and F, N···H

1.26: -3.0
1.46: -12.4
1.66: -14.4
1.86: -13.4
2.06: -11.5
2.36: -8.5
2.66: -6.2
3.16: -3.6
3.66: -2.2
4.66: -1.0
5.66: -0.5
7.66: -0.2

### NC1=CC1 and c1ccncc1, H···N

1.66: -2.7
1.86: -6.2
2.06: -7.0
2.26: -6.6
2.46: -5.7
2.76: -4.3
3.06: -3.2
3.56: -1.9
4.06: -1.2
5.06: -0.5
6.06: -0.3
8.06: -0.1

### O=C1CC[C@@H]1F and CC(C)=O, C···C

2.75: -3.8
2.95: -6.7
3.15: -7.3
3.35: -6.9
3.55: -6.2
3.85: -4.9
4.15: -3.8
4.65: -2.6
5.15: -1.8
6.15: -0.9
7.15: -0.5
9.15: -0.2